# Acidities, computed (gas phase, 298.15 K, machine-learned potential, ±0.5 kcal/mol)

## COC(=O)CC(=O)OCSC

ion formed: atom; deprotonation enthalpy (kcal/mol)
COC(=O)[CH-]C(=O)OCSC: C; 342.5

## COC(=O)CC(=O)OC[N+](=O)[O-]

COC(=O)[CH-]C(=O)OC[N+](=O)[O-]: C; 334.3
COC(=O)CC(=O)O[CH-][N+](=O)[O-]: C; 350.8

## COC(=O)CC(=O)OCc1ccccc1

COC(=O)[CH-]C(=O)OCc1ccccc1: C; 343.5

## COC(=O)CN(C)C

COC(=O)[CH-]N(C)C: C; 370.4